Calculated electron affinities of radicals (gas phase, 298.15 K, ±0.03 eV):

radical,anion,electron affinity (eV)
C[CH]C(=O)c1cccc(NC(C)=O)c1,C[CH-]C(=O)c1cccc(NC(C)=O)c1,2.057
[CH2]C(=O)Nc1cccc(C(=O)CC)c1,[CH2-]C(=O)Nc1cccc(C(=O)CC)c1,2.158
CCC(=O)c1cccc([N]C(C)=O)c1,CCC(=O)c1cccc([N-]C(C)=O)c1,2.965